## Computed conformers (isolated molecules, atoms numbered as in the SMILES, hydrogens last, from a machine-learned potential, ±0.4 kJ/mol)

### CC(=O)[C@H]1CCC[C@@H]1C(=O)OO

conformer: shape, relative energy (kJ/mol)
1: C1-C2-C4-C5 83°; C7-C8-C9-O10 -93°; C8-C9-O11-O12 -176°; C9-O11-O12-H24 -2°; hydrogen bond O12-H···O10 1.84 Å, 0.0
2: C1-C2-C4-C5 65°; C7-C8-C9-O10 -85°; C8-C9-O11-O12 -176°; C9-O11-O12-H24 -2°; hydrogen bond O12-H···O10 1.83 Å, 0.5
3: C1-C2-C4-C5 85°; C7-C8-C9-O10 -131°; C8-C9-O11-O12 179°; C9-O11-O12-H24 0°; hydrogen bond O12-H···O10 1.84 Å, 0.6
4: C1-C2-C4-C5 86°; C7-C8-C9-O10 -36°; C8-C9-O11-O12 176°; C9-O11-O12-H24 2°; hydrogen bond O12-H···O10 1.84 Å, 0.7
5: C1-C2-C4-C5 73°; C7-C8-C9-O10 -14°; C8-C9-O11-O12 176°; C9-O11-O12-H24 3°; hydrogen bond O12-H···O10 1.84 Å, 1.4

### CC(=O)[C@H]1CCC[C@@H]1C(F)(F)F

1: C1-C2-C4-C5 84°; C7-C8-C9-F10 -55°, 0.0
2: C1-C2-C4-C5 -85°; C7-C8-C9-F10 64°, 10.2
3: C1-C2-C4-C5 -51°; C7-C8-C9-F10 -60°, 14.7

### CC(=O)[C@H]1CCC[C@H]1C(N)=O

1: C1-C2-C4-C5 36°; C7-C8-C9-N10 -155°; C8-C9-N10-H23 -24°; hydrogen bond N10-H···O3 2.13 Å, 0.0
2: C1-C2-C4-C5 163°; C7-C8-C9-N10 61°; C8-C9-N10-H23 172°, 8.0
3: C1-C2-C4-C5 -33°; C7-C8-C9-N10 -162°; C8-C9-N10-H23 -16°, 8.8
4: C1-C2-C4-C5 158°; C7-C8-C9-N10 46°; C8-C9-N10-H23 172°, 10.3

### CC(=O)[C@H]1CCC[C@H]1N

1: C1-C2-C4-C5 47°; C7-C8-N9-H21 -178°; hydrogen bond N9-H···O3 2.27 Å, 0.0
2: C1-C2-C4-C5 174°; C7-C8-N9-H21 -56°, 3.4
3: C1-C2-C4-C5 92°; C7-C8-N9-H21 -67°; hydrogen bond N9-H···O3 2.25 Å, 4.6
4: C1-C2-C4-C5 152°; C7-C8-N9-H21 -164°, 6.9
5: C1-C2-C4-C5 52°; C7-C8-N9-H21 170°; hydrogen bond N9-H···O3 2.26 Å, 7.7

### CC(=O)[C@H]1CCC[C@H]1O

1: C1-C2-C4-C5 61°; C7-C8-O9-H21 171°; hydrogen bond O9-H···O3 2.03 Å, 0.0
2: C1-C2-C4-C5 81°; C7-C8-O9-H21 65°; hydrogen bond O9-H···O3 2.01 Å, 6.4
3: C1-C2-C4-C5 -173°; C7-C8-O9-H21 -58°, 11.0
4: C1-C2-C4-C5 -24°; C7-C8-O9-H21 -67°, 13.8
5: C1-C2-C4-C5 -22°; C7-C8-O9-H21 -67°, 13.8

### CC(=O)[C@H]1CCC[C@@H]1O

1: C1-C2-C4-C5 52°; C7-C8-O9-H21 179°; hydrogen bond O9-H···O3 2.28 Å, 0.0
2: C1-C2-C4-C5 166°; C7-C8-O9-H21 -52°, 6.3
3: C1-C2-C4-C5 88°; C7-C8-O9-H21 72°, 8.1